# Bonds broken and formed (calculated, gas phase, 298.15 K, bond dissociation enthalpies in kJ/mol, from a machine-learned potential, ±1.9 kJ/mol)

ClC1CCCN1 + N → NCl + C1CCNC1; broken Cl-C in ClC1CCCN1 346.6, N-H in N 448.6; formed Cl-N in NCl 256.4, C-H in C1CCNC1 378.7; ΔH 795.2 - 635.1 = 160.1 kJ/mol

CC(C)CC#CCF + F → CF + CCCC#CCF; broken C-C in CC(C)CC#CCF 376.8, F-H in F 570.3; formed C-F in CF 461.5, C-H in CCCC#CCF 418.5; ΔH 947.1 - 880.0 = 67.1 kJ/mol